Bond lengths and angles, computed (gas phase, atoms numbered as in the SMILES, hydrogens last)

COCc1nnc(C#N)c(O)c1C

{"bond": "C1-O2", "length_angstrom": 1.415}
{"bond": "O2-C3", "length_angstrom": 1.411}
{"bond": "C3-C4", "length_angstrom": 1.509}
{"bond": "C4:N5", "length_angstrom": 1.342}
{"bond": "N5:N6", "length_angstrom": 1.319}
{"bond": "N6:C7", "length_angstrom": 1.333}
{"bond": "C7-C8", "length_angstrom": 1.436}
{"bond": "C8#N9", "length_angstrom": 1.158}
{"bond": "C7:C10", "length_angstrom": 1.401}
{"bond": "C10-O11", "length_angstrom": 1.343}
{"bond": "C10:C12", "length_angstrom": 1.386}
{"bond": "C12-C13", "length_angstrom": 1.497}
{"bond": "C12:C4", "length_angstrom": 1.399}

{"angle": "C1-O2-C3", "value_degrees": 112.0}
{"angle": "O2-C3-C4", "value_degrees": 112.3}
{"angle": "C3-C4-N5", "value_degrees": 114.6}
{"angle": "C3-C4-C12", "value_degrees": 121.0}
{"angle": "N5-C4-C12", "value_degrees": 124.4}
{"angle": "C4-N5-N6", "value_degrees": 120.0}
{"angle": "N5-N6-C7", "value_degrees": 118.7}
{"angle": "N6-C7-C8", "value_degrees": 118.1}
{"angle": "N6-C7-C10", "value_degrees": 124.1}
{"angle": "C8-C7-C10", "value_degrees": 117.8}
{"angle": "C7-C8-N9", "value_degrees": 171.8}
{"angle": "C7-C10-O11", "value_degrees": 122.8}
{"angle": "C7-C10-C12", "value_degrees": 117.5}
{"angle": "O11-C10-C12", "value_degrees": 119.6}

CC(C)[C@@H]1C[C@@H](CN)CCC1=O

{"bond": "C1-C2", "length_angstrom": 1.525}
{"bond": "C2-C3", "length_angstrom": 1.525}
{"bond": "C2-C4", "length_angstrom": 1.542}
{"bond": "C4-C5", "length_angstrom": 1.536}
{"bond": "C5-C6", "length_angstrom": 1.526}
{"bond": "C6-C7", "length_angstrom": 1.529}
{"bond": "C7-N8", "length_angstrom": 1.457}
{"bond": "C6-C9", "length_angstrom": 1.526}
{"bond": "C9-C10", "length_angstrom": 1.532}
{"bond": "C10-C11", "length_angstrom": 1.512}
{"bond": "C11=O12", "length_angstrom": 1.213}
{"bond": "C11-C4", "length_angstrom": 1.517}

{"angle": "C1-C2-C3", "value_degrees": 110.0}
{"angle": "C1-C2-C4", "value_degrees": 111.4}
{"angle": "C3-C2-C4", "value_degrees": 110.3}
{"angle": "C2-C4-C5", "value_degrees": 114.2}
{"angle": "C2-C4-C11", "value_degrees": 110.6}
{"angle": "C5-C4-C11", "value_degrees": 108.2}
{"angle": "C4-C5-C6", "value_degrees": 113.0}
{"angle": "C5-C6-C7", "value_degrees": 111.8}
{"angle": "C5-C6-C9", "value_degrees": 109.4}
{"angle": "C7-C6-C9", "value_degrees": 110.3}
{"angle": "C6-C7-N8", "value_degrees": 116.8}
{"angle": "C6-C9-C10", "value_degrees": 112.3}
{"angle": "C9-C10-C11", "value_degrees": 111.1}
{"angle": "C10-C11-O12", "value_degrees": 122.1}

CC(C)[C@@H]1C[C@H](CN)CCC1=O

{"bond": "C1-C2", "length_angstrom": 1.525}
{"bond": "C2-C3", "length_angstrom": 1.525}
{"bond": "C2-C4", "length_angstrom": 1.532}
{"bond": "C4-C5", "length_angstrom": 1.536}
{"bond": "C5-C6", "length_angstrom": 1.525}
{"bond": "C6-C7", "length_angstrom": 1.522}
{"bond": "C7-N8", "length_angstrom": 1.462}
{"bond": "C6-C9", "length_angstrom": 1.524}
{"bond": "C9-C10", "length_angstrom": 1.529}
{"bond": "C10-C11", "length_angstrom": 1.514}
{"bond": "C11=O12", "length_angstrom": 1.212}
{"bond": "C11-C4", "length_angstrom": 1.520}

{"angle": "C1-C2-C3", "value_degrees": 110.4}
{"angle": "C1-C2-C4", "value_degrees": 110.9}
{"angle": "C3-C2-C4", "value_degrees": 113.0}
{"angle": "C2-C4-C5", "value_degrees": 114.8}
{"angle": "C2-C4-C11", "value_degrees": 112.9}
{"angle": "C5-C4-C11", "value_degrees": 109.1}
{"angle": "C4-C5-C6", "value_degrees": 112.1}
{"angle": "C5-C6-C7", "value_degrees": 111.7}
{"angle": "C5-C6-C9", "value_degrees": 109.8}
{"angle": "C7-C6-C9", "value_degrees": 110.8}
{"angle": "C6-C7-N8", "value_degrees": 111.0}
{"angle": "C6-C9-C10", "value_degrees": 111.5}
{"angle": "C9-C10-C11", "value_degrees": 111.8}
{"angle": "C10-C11-O12", "value_degrees": 121.7}

O=C(Nc1ccccc1Sc1ncno1)c1cccc2ccoc12

{"bond": "O1=C2", "length_angstrom": 1.217}
{"bond": "C2-N3", "length_angstrom": 1.370}
{"bond": "N3-C4", "length_angstrom": 1.394}
{"bond": "C4:C5", "length_angstrom": 1.398}
{"bond": "C5:C6", "length_angstrom": 1.389}
{"bond": "C6:C7", "length_angstrom": 1.389}
{"bond": "C7:C8", "length_angstrom": 1.387}
{"bond": "C8:C9", "length_angstrom": 1.391}
{"bond": "C9-S10", "length_angstrom": 1.769}
{"bond": "S10-C11", "length_angstrom": 1.739}
{"bond": "C11:N12", "length_angstrom": 1.297}
{"bond": "N12:C13", "length_angstrom": 1.373}
{"bond": "C13:N14", "length_angstrom": 1.300}
{"bond": "N14:O15", "length_angstrom": 1.412}
{"bond": "C2-C16", "length_angstrom": 1.497}
{"bond": "C16:C17", "length_angstrom": 1.394}
{"bond": "C17:C18", "length_angstrom": 1.397}
{"bond": "C18:C19", "length_angstrom": 1.387}
{"bond": "C19:C20", "length_angstrom": 1.395}
{"bond": "C20:C21", "length_angstrom": 1.442}
{"bond": "C21:C22", "length_angstrom": 1.347}
{"bond": "C22:O23", "length_angstrom": 1.376}
{"bond": "O23:C24", "length_angstrom": 1.367}
{"bond": "C9:C4", "length_angstrom": 1.408}
{"bond": "O15:C11", "length_angstrom": 1.338}
{"bond": "C24:C16", "length_angstrom": 1.394}
{"bond": "C24:C20", "length_angstrom": 1.397}

{"angle": "O1-C2-N3", "value_degrees": 124.2}
{"angle": "O1-C2-C16", "value_degrees": 120.8}
{"angle": "N3-C2-C16", "value_degrees": 115.0}
{"angle": "C2-N3-C4", "value_degrees": 127.9}
{"angle": "N3-C4-C5", "value_degrees": 123.3}
{"angle": "N3-C4-C9", "value_degrees": 118.5}
{"angle": "C5-C4-C9", "value_degrees": 118.3}
{"angle": "C4-C5-C6", "value_degrees": 120.1}
{"angle": "C5-C6-C7", "value_degrees": 121.4}
{"angle": "C6-C7-C8", "value_degrees": 119.0}
{"angle": "C7-C8-C9", "value_degrees": 120.3}
{"angle": "C8-C9-S10", "value_degrees": 117.5}
{"angle": "C8-C9-C4", "value_degrees": 120.9}
{"angle": "S10-C9-C4", "value_degrees": 121.5}

NNc1cccc(COc2csc(C(F)(F)F)c2)c1

{"bond": "N1-N2", "length_angstrom": 1.408}
{"bond": "N2-C3", "length_angstrom": 1.394}
{"bond": "C3:C4", "length_angstrom": 1.402}
{"bond": "C4:C5", "length_angstrom": 1.383}
{"bond": "C5:C6", "length_angstrom": 1.395}
{"bond": "C6:C7", "length_angstrom": 1.388}
{"bond": "C7-C8", "length_angstrom": 1.508}
{"bond": "C8-O9", "length_angstrom": 1.422}
{"bond": "O9-C10", "length_angstrom": 1.355}
{"bond": "C10:C11", "length_angstrom": 1.370}
{"bond": "C11:S12", "length_angstrom": 1.715}
{"bond": "S12:C13", "length_angstrom": 1.714}
{"bond": "C13-C14", "length_angstrom": 1.489}
{"bond": "C14-F15", "length_angstrom": 1.339}
{"bond": "C14-F16", "length_angstrom": 1.339}
{"bond": "C14-F17", "length_angstrom": 1.335}
{"bond": "C13:C18", "length_angstrom": 1.362}
{"bond": "C7:C19", "length_angstrom": 1.394}
{"bond": "C19:C3", "length_angstrom": 1.393}
{"bond": "C18:C10", "length_angstrom": 1.423}

{"angle": "N1-N2-C3", "value_degrees": 120.0}
{"angle": "N2-C3-C4", "value_degrees": 118.9}
{"angle": "N2-C3-C19", "value_degrees": 121.9}
{"angle": "C4-C3-C19", "value_degrees": 119.2}
{"angle": "C3-C4-C5", "value_degrees": 120.2}
{"angle": "C4-C5-C6", "value_degrees": 120.6}
{"angle": "C5-C6-C7", "value_degrees": 119.4}
{"angle": "C6-C7-C8", "value_degrees": 119.8}
{"angle": "C6-C7-C19", "value_degrees": 120.4}
{"angle": "C8-C7-C19", "value_degrees": 119.8}
{"angle": "C7-C8-O9", "value_degrees": 113.5}
{"angle": "C8-O9-C10", "value_degrees": 115.8}
{"angle": "O9-C10-C11", "value_degrees": 128.2}
{"angle": "O9-C10-C18", "value_degrees": 118.8}

C=C(C)CC(=O)C=O

{"bond": "C1=C2", "length_angstrom": 1.334}
{"bond": "C2-C3", "length_angstrom": 1.498}
{"bond": "C2-C4", "length_angstrom": 1.514}
{"bond": "C4-C5", "length_angstrom": 1.505}
{"bond": "C5=O6", "length_angstrom": 1.211}
{"bond": "C5-C7", "length_angstrom": 1.527}
{"bond": "C7=O8", "length_angstrom": 1.204}

{"angle": "C1-C2-C3", "value_degrees": 123.3}
{"angle": "C1-C2-C4", "value_degrees": 120.9}
{"angle": "C3-C2-C4", "value_degrees": 115.8}
{"angle": "C2-C4-C5", "value_degrees": 107.7}
{"angle": "C4-C5-O6", "value_degrees": 124.9}
{"angle": "C4-C5-C7", "value_degrees": 117.5}
{"angle": "O6-C5-C7", "value_degrees": 117.6}
{"angle": "C5-C7-O8", "value_degrees": 123.2}